**Conformers of OC[C@@H](F)C[C@H]1CO1 (computed, gas phase, atoms numbered as in the SMILES, hydrogens last, machine-learned potential, ±0.1 kcal/mol)**

conformer	shape	energy above the lowest (kcal/mol)
1	H9-O1-C2-C3 78°; O1-C2-C3-F4 164°; C2-C3-C5-C6 66°; C3-C5-C6-C7 -148°; hydrogen bond O1-H···O8 1.96 Å	0.00
2	H9-O1-C2-C3 62°; O1-C2-C3-F4 -64°; C2-C3-C5-C6 177°; C3-C5-C6-C7 -143°	0.01
3	H9-O1-C2-C3 -56°; O1-C2-C3-F4 60°; C2-C3-C5-C6 178°; C3-C5-C6-C7 -143°	0.11
4	H9-O1-C2-C3 -57°; O1-C2-C3-F4 61°; C2-C3-C5-C6 69°; C3-C5-C6-C7 -148°	0.28
5	H9-O1-C2-C3 -58°; O1-C2-C3-F4 60°; C2-C3-C5-C6 178°; C3-C5-C6-C7 93°	0.70